Calculated positions (Å), relaxed molecules. Atoms in the order of the SMILES, hydrogens last

O=C1N[C@H](c2ccccc2)[C@@H]1c1ccc(F)cc1

30
O=C1N[C@H](c2ccccc2)[C@@H]1c1ccc(F)cc1
O -3.887 0.086 -0.712
C -2.908 -0.485 -0.309
N -2.570 -0.993 0.913
C -1.270 -1.529 0.518
C -0.078 -0.997 1.254
C -0.049 0.309 1.743
C 1.094 0.802 2.359
C 2.221 -0.004 2.493
C 2.197 -1.308 2.013
C 1.050 -1.801 1.400
C -1.570 -0.940 -0.918
C -0.651 0.118 -1.449
C 0.653 -0.227 -1.810
C 1.550 0.732 -2.257
C 1.120 2.044 -2.345
F 1.982 2.980 -2.777
C -0.166 2.422 -2.010
C -1.051 1.447 -1.558
H -3.102 -1.084 1.763
H -1.247 -2.619 0.512
H -0.921 0.939 1.636
H 1.108 1.816 2.731
H 3.110 0.382 2.971
H 3.066 -1.943 2.120
H 1.030 -2.819 1.032
H -1.720 -1.737 -1.648
H 0.978 -1.257 -1.727
H 2.563 0.479 -2.532
H -0.463 3.456 -2.104
H -2.064 1.725 -1.302

Double bond: O1=C2
Aromatic bonds: C5:C6, C5:C10, C6:C7, C7:C8, C8:C9, C9:C10, C12:C13, C12:C18, C13:C14, C14:C15, C15:C17, C17:C18

Angles: O1–C2–N3 133°, O1–C2–C11 136°, N3–C2–C11 92°, C2–N3–C4 97°, N3–C4–C5 116°, N3–C4–C11 87°, C5–C4–C11 118°, C4–C5–C6 121°, C4–C5–C10 119°, C6–C5–C10 119°, C5–C6–C7 120°, C6–C7–C8 120°, C7–C8–C9 120°, C8–C9–C10 120°, C5–C10–C9 121°, C2–C11–C4 85°, C2–C11–C12 118°, C4–C11–C12 118°, C11–C12–C13 119°, C11–C12–C18 122°, C13–C12–C18 119°, C12–C13–C14 121°, C13–C14–C15 118°, C14–C15–F16 119°, C14–C15–C17 122°, F16–C15–C17 119°, C15–C17–C18 119°, C12–C18–C17 121°

CONC(=O)NS(C)(=O)=O

18
CONC(=O)NS(C)(=O)=O
C 2.448 -0.801 1.850
O 2.125 -0.043 0.683
N 1.610 -0.914 -0.290
C 0.332 -0.603 -0.749
O -0.094 -1.065 -1.781
N -0.376 0.222 0.096
S -2.017 0.467 0.011
C -2.229 1.235 -1.553
O -2.678 -0.789 -0.011
O -2.257 1.411 1.052
H 1.561 -1.293 2.243
H 3.212 -1.543 1.621
H 2.831 -0.078 2.564
H 2.267 -1.021 -1.052
H 0.107 0.689 0.847
H -1.859 0.549 -2.311
H -1.689 2.176 -1.557
H -3.298 1.401 -1.664

Double bonds: C4=O5, S7=O9, S7=O10

Angles: C1–O2–N3 109°, O2–N3–C4 115°, N3–C4–O5 121°, N3–C4–N6 114°, O5–C4–N6 125°, C4–N6–S7 124°, N6–S7–C8 103°, N6–S7–O9 109°, N6–S7–O10 103°, C8–S7–O9 108°, C8–S7–O10 110°, O9–S7–O10 121°